**Computed conformers of CP(C)[C@]12CCS[C@@H]1NCO2 (isolated molecules, atoms numbered as in the SMILES, hydrogens last, ±0.004 eV)**

| conformer | shape | relative energy (eV) |
| --- | --- | --- |
| 1 | C1-P2-C4-C5 23° | 0.000 |
| 2 | C1-P2-C4-C5 -84° | 0.073 |
| 3 | C1-P2-C4-C5 175° | 0.178 |
| 4 | C1-P2-C4-C5 23° | 0.195 |
| 5 | C1-P2-C4-C5 148° | 0.263 |